## Electron affinities of radicals, calculated (gas phase, 298.15 K, ±0.02 eV)

radical: anion | electron affinity (eV)
NCOC(=O)[C](N)c1ccccc1: NCOC(=O)[C-](N)c1ccccc1 | 1.646
[NH]C(C(=O)OCN)c1ccccc1: [NH-]C(C(=O)OCN)c1ccccc1 | 1.432
COC(=O)[CH]OC(=O)C(O)[N+](=O)[O-]: COC(=O)[CH-]OC(=O)C(O)[N+](=O)[O-] | 2.457
O=S1(=O)[CH]CC=C1C(F)(F)F: O=S1(=O)[CH-]CC=C1C(F)(F)F | 2.279